Relaxed molecules: computed positions (Å); atoms in the order of the SMILES, hydrogens last

{"atoms": ["C", "C", "O", "C", "C", "C", "C", "C", "O", "S", "C", "O", "H", "H", "H", "H", "H", "H", "H", "H", "H", "H", "H", "H"],
 "positions": [[0.465, -0.957, -3.312], [-0.566, -0.14, -3.109], [-0.981, 0.417, -1.932], [-0.174, 0.218, -0.8], [-0.458, 1.267, 0.204], [0.315, 1.506, 1.269], [1.638, 0.855, 1.517], [1.963, 0.559, 2.951], [2.405, 0.605, 0.608], [-0.562, -1.468, -0.051], [-2.308, -1.167, 0.241], [0.087, -1.493, 1.284], [0.653, -1.289, -4.32], [1.117, -1.312, -2.53], [-1.213, 0.183, -3.91], [0.884, 0.166, -1.047], [-1.408, 1.776, 0.094], [-0.03, 2.204, 2.023], [1.853, 1.455, 3.562], [1.254, -0.186, 3.312], [2.975, 0.174, 3.029], [-2.403, -0.395, 1.002], [-2.788, -0.874, -0.69], [-2.721, -2.104, 0.605]]}

Bonds of each atom but hydrogen, with their lengths:
C1: C2 1.331, H13 1.078, H14 1.078
C2: C1 1.331, O3 1.367, H15 1.079
O3: C2 1.367, C4 1.404
C4: O3 1.404, C5 1.480, S10 1.885, H16 1.088
C5: C4 1.480, C6 1.337, H17 1.083
C6: C5 1.337, C7 1.495, H18 1.084
C7: C6 1.495, C8 1.500, O9 1.215
C8: C7 1.500, H19 1.090, H20 1.090, H21 1.086
O9: C7 1.215
S10: C4 1.885, C11 1.796, O12 1.485
C11: S10 1.796, H22 1.088, H23 1.088, H24 1.087
O12: S10 1.485

Double bonds: C1=C2, C5=C6, C7=O9, S10=O12

SMILES: C=CO[C@@H](/C=C\C(C)=O)[S@](C)=O


{"atoms": ["C", "C", "C", "C", "O", "C", "O", "H", "H", "H", "H", "H", "H", "H", "H", "H", "H"],
 "positions": [[2.227, 0.937, -0.759], [0.79, 1.029, -0.269], [0.205, -0.339, 0.048], [-1.233, -0.248, 0.545], [-2.068, 0.327, -0.424], [-1.738, -1.613, 0.929], [-2.732, -2.092, 0.435], [2.289, 0.347, -1.672], [2.636, 1.924, -0.97], [2.866, 0.463, -0.012], [0.165, 1.51, -1.021], [0.741, 1.653, 0.627], [0.224, -0.968, -0.846], [0.815, -0.834, 0.81], [-1.245, 0.363, 1.459], [-2.791, -0.3, -0.56], [-1.151, -2.161, 1.682]]}

Bonds of each atom but hydrogen, with their lengths:
C1: C2 1.521, H8 1.089, H9 1.089, H10 1.091
C2: C1 1.521, C3 1.521, H11 1.090, H12 1.093
C3: C2 1.521, C4 1.524, H13 1.093, H14 1.094
C4: C3 1.524, O5 1.402, C6 1.505, H15 1.099
O5: C4 1.402, H16 0.967
C6: C4 1.505, O7 1.209, H17 1.101
O7: C6 1.209

Double bond: C6=O7

SMILES: CCC[C@@H](O)C=O


{"atoms": ["C", "S", "O", "C", "C", "N", "C", "Cl", "H", "H", "H", "H", "H", "H", "H", "H", "H", "H"],
 "positions": [[-2.49, -0.486, -0.053], [-0.994, -0.163, -0.988], [-1.103, 1.246, -1.458], [0.179, -0.155, 0.445], [1.037, 1.104, 0.347], [1.804, 1.115, -0.895], [1.033, -1.405, 0.402], [0.051, -2.882, 0.644], [-2.628, 0.323, 0.662], [-3.31, -0.501, -0.766], [-2.398, -1.449, 0.446], [-0.406, -0.127, 1.365], [0.386, 1.972, 0.462], [1.73, 1.09, 1.19], [2.59, 1.743, -0.815], [1.211, 1.468, -1.637], [1.771, -1.39, 1.2], [1.535, -1.502, -0.555]]}

Bonds of each atom but hydrogen, with their lengths:
C1: S2 1.793, H9 1.088, H10 1.087, H11 1.089
S2: C1 1.793, O3 1.489, C4 1.852
O3: S2 1.489
C4: S2 1.852, C5 1.527, C7 1.514, H12 1.091
C5: C4 1.527, N6 1.460, H13 1.091, H14 1.091
N6: C5 1.460, H15 1.009, H16 1.013
C7: C4 1.514, Cl8 1.790, H17 1.087, H18 1.085
Cl8: C7 1.790

Double bond: S2=O3

SMILES: C[S@@](=O)[C@H](CN)CCl